**Computed conformers of O=C(OCCl)[C@@H](O)Br (isolated molecules, atoms numbered as in the SMILES, hydrogens last, machine-learned potential, ±0.4 kJ/mol)**

| conformer | shape | relative energy (kJ/mol) |
| --- | --- | --- |
| 1 | O1-C2-O3-C4 -1°; C2-O3-C4-Cl5 86°; O1-C2-C6-O7 -20°; C2-C6-O7-H12 30°; hydrogen bond O7-H···O1 2.19 Å | 0.00 |
| 2 | O1-C2-O3-C4 -3°; C2-O3-C4-Cl5 -178°; O1-C2-C6-O7 -22°; C2-C6-O7-H12 30°; hydrogen bond O7-H···O1 2.19 Å | 6.89 |
| 3 | O1-C2-O3-C4 2°; C2-O3-C4-Cl5 -177°; O1-C2-C6-O7 146°; C2-C6-O7-H12 45° | 13.97 |
| 4 | O1-C2-O3-C4 174°; C2-O3-C4-Cl5 -76°; O1-C2-C6-O7 -19°; C2-C6-O7-H12 25°; hydrogen bond O7-H···O1 2.07 Å | 21.46 |

12
O=C(OCCl)[C@@H](O)Br conformer 1, 0.00 kJ/mol
O 0.91 -0.20 -1.09
C 0.20 -0.24 -0.12
O -0.62 0.74 0.28
C -0.62 1.91 -0.52
Cl -1.74 1.75 -1.88
C 0.15 -1.43 0.80
O 0.62 -2.55 0.19
Br 1.26 -0.89 2.36
H 0.37 2.09 -0.92
H -0.97 2.71 0.12
H -0.83 -1.61 1.22
H 1.28 -2.27 -0.46

12
O=C(OCCl)[C@@H](O)Br conformer 2, 6.89 kJ/mol
O 1.44 0.27 0.02
C 0.25 0.23 -0.15
O -0.62 -0.39 0.64
C -0.01 -1.11 1.71
Cl -1.30 -1.90 2.61
C -0.42 0.91 -1.32
O 0.37 1.90 -1.83
Br -0.73 -0.55 -2.62
H 0.66 -1.86 1.32
H 0.51 -0.43 2.37
H -1.41 1.29 -1.09
H 1.29 1.64 -1.67

12
O=C(OCCl)[C@@H](O)Br conformer 3, 13.97 kJ/mol
O 0.91 1.47 -0.50
C 0.58 0.35 -0.21
O -0.63 0.01 0.27
C -1.54 1.11 0.37
Cl -3.02 0.48 1.08
C 1.46 -0.88 -0.32
O 1.25 -1.82 0.64
Br 1.10 -1.57 -2.14
H -1.76 1.50 -0.62
H -1.13 1.87 1.01
H 2.50 -0.59 -0.33
H 0.30 -1.94 0.76

12
O=C(OCCl)[C@@H](O)Br conformer 4, 21.46 kJ/mol
O -0.29 -1.95 -0.96
C -0.04 -0.86 -0.52
O 0.78 -0.04 -1.19
C 0.99 1.28 -0.75
Cl -0.40 2.33 -1.16
C -0.65 -0.44 0.81
O -1.72 -1.21 1.11
Br 0.84 -0.67 2.12
H 1.84 1.65 -1.31
H 1.15 1.34 0.32
H -0.91 0.61 0.89
H -1.59 -2.05 0.65